## Calculated conformers (isolated molecules, atoms numbered as in the SMILES, hydrogens last, from a machine-learned potential, ±0.4 kJ/mol)

### O=CBCc1ccc(F)cc1

conformer: shape | relative energy (kJ/mol)
- 1: O1-C2-B3-C4 96°; C2-B3-C4-C5 93°; B3-C4-C5-C6 -89° | 0.00
- 2: O1-C2-B3-C4 -6°; C2-B3-C4-C5 94°; B3-C4-C5-C6 -89° | 0.20
- 3: O1-C2-B3-C4 79°; C2-B3-C4-C5 171°; B3-C4-C5-C6 -116° | 6.05
- 4: O1-C2-B3-C4 -177°; C2-B3-C4-C5 179°; B3-C4-C5-C6 -90° | 17.00

### COc1ccc([C@H]2C[N@]2Cl)cc1

- 1: C1-O2-C3-C4 -178°; C5-C6-C7-C8 -41° | 0.00
- 2: C1-O2-C3-C4 -1°; C5-C6-C7-C8 -115° | 4.60
- 3: C1-O2-C3-C4 0°; C5-C6-C7-C8 64° | 5.02

### N[C@H]1[C@H](B(O)O)CCCC[C@]1(CCO)NC(=O)Nc1ccccc1

- 1: H25-N1-C2-C3 -68°; C2-C3-B4-O5 -158°; C3-B4-O5-H29 -177°; C3-B4-O6-H30 3°; C10-C11-C12-C13 -62°; hydrogen bond O6-H···N1 1.80 Å | 0.00
- 2: H25-N1-C2-C3 74°; C2-C3-B4-O5 -167°; C3-B4-O5-H29 -175°; C3-B4-O6-H30 -18°; C10-C11-C12-C13 30°; hydrogen bond O6-H···O17 1.86 Å | 13.55
- 3: H25-N1-C2-C3 61°; C2-C3-B4-O5 -113°; C3-B4-O5-H29 -179°; C3-B4-O6-H30 178°; C10-C11-C12-C13 179° | 21.66
- 4: H25-N1-C2-C3 -173°; C2-C3-B4-O5 -65°; C3-B4-O5-H29 178°; C3-B4-O6-H30 179°; C10-C11-C12-C13 -52°; hydrogen bond N1-H···O17 2.05 Å | 31.69
- 5: H25-N1-C2-C3 162°; C2-C3-B4-O5 69°; C3-B4-O5-H29 174°; C3-B4-O6-H30 180°; C10-C11-C12-C13 -69° | 32.03

### N[C@H]1[C@@H](B(O)O)CCCC[C@@]1(CCO)NC(=O)Nc1ccccc1

- 1: H25-N1-C2-C3 -55°; C2-C3-B4-O5 178°; C3-B4-O5-H29 179°; C3-B4-O6-H30 -178°; C10-C11-C12-C13 177°; hydrogen bond N15-H···N1 2.18 Å | 0.00
- 2: H25-N1-C2-C3 54°; C2-C3-B4-O5 -65°; C3-B4-O5-H29 1°; C3-B4-O6-H30 2°; C10-C11-C12-C13 46° | 0.04
- 3: H25-N1-C2-C3 142°; C2-C3-B4-O5 112°; C3-B4-O5-H29 -174°; C3-B4-O6-H30 -176°; C10-C11-C12-C13 60°; hydrogen bond N15-H···N1 2.07 Å | 1.26
- 4: H25-N1-C2-C3 -36°; C2-C3-B4-O5 -26°; C3-B4-O5-H29 -175°; C3-B4-O6-H30 177°; C10-C11-C12-C13 75° | 1.40
- 5: H25-N1-C2-C3 154°; C2-C3-B4-O5 -148°; C3-B4-O5-H29 5°; C3-B4-O6-H30 -4°; C10-C11-C12-C13 54°; hydrogen bond N1-H···O17 2.30 Å; hydrogen bond O6-H···N1 1.85 Å | 4.00